## Reaction enthalpies from bond strengths (computed, gas phase, 298.15 K, bond dissociation enthalpies in kcal/mol, from a machine-learned potential, ±0.4 kcal/mol)

CCC=CCl + methane, C → CC=CCC + hydrogen chloride, Cl; broken C-Cl in CCC=CCl 95.9, C-H in methane, C 104.7; formed C-C in CC=CCC 101.7, Cl-H in hydrogen chloride, Cl 103.0; ΔH 200.6 - 204.7 = -4.1 kcal/mol